# Calculated bonds broken and formed (isolated molecules, 298.15 K, bond dissociation enthalpies in kcal/mol, machine-learned potential, ±0.5 kcal/mol)

O=C(O)c1cccc(C(F)(F)F)n1 + CCl -> COC(=O)c1cccc(C(F)(F)F)n1 + Cl; broken O-H in O=C(O)c1cccc(C(F)(F)F)n1 113.1, C-Cl in CCl 83.6; formed O-C in COC(=O)c1cccc(C(F)(F)F)n1 88.8, H-Cl in Cl 103.0; ΔH 196.7 - 191.8 = 4.9 kcal/mol

CC(=O)CC(C)Cl + F -> CC(F)Cl + CC(C)=O; broken C-C in CC(=O)CC(C)Cl 82.3, F-H in F 136.3; formed C-F in CC(F)Cl 112.1, C-H in CC(C)=O 96.4; ΔH 218.6 - 208.5 = 10.1 kcal/mol

O=Cc1cccc(NCC(=O)O)c1 + [H][H] -> O=Cc1ccccc1 + NCC(=O)O; broken C-N in O=Cc1cccc(NCC(=O)O)c1 101.9, H-H in [H][H] 104.1; formed C-H in O=Cc1ccccc1 112.9, N-H in NCC(=O)O 100.9; ΔH 206.0 - 213.8 = -7.8 kcal/mol

CCCCCCCC(C)=O + S -> CC(=O)CS + CCCCCC; broken C-C in CCCCCCCC(C)=O 83.3, S-H in S 90.9; formed C-S in CC(=O)CS 68.3, C-H in CCCCCC 101.3; ΔH 174.2 - 169.6 = 4.6 kcal/mol